Conformers (computed, isolated molecules, atoms numbered as in the SMILES, hydrogens last, machine-learned potential, ±0.1 kcal/mol)

**C(=N\[C@@H]1CCc2nscc2C1)/c1nnno1**

conformer,shape,energy above the lowest (kcal/mol)
1,C1-N2-C3-C4 -121°; N2-C1-C12-N13 180°,0.00
2,C1-N2-C3-C4 -116°; N2-C1-C12-N13 -180°,0.68
3,C1-N2-C3-C4 -121°; N2-C1-C12-N13 0°,2.10

**C(=N/C1CNC1)/[C@@H]1CCCN1**

conformer,shape,energy above the lowest (kcal/mol)
1,C1-N2-C3-C4 -74°; N2-C1-C7-C8 -118°,0.00
2,C1-N2-C3-C4 -89°; N2-C1-C7-C8 -95°,0.91
3,C1-N2-C3-C4 -60°; N2-C1-C7-C8 -66°,1.03
4,C1-N2-C3-C4 -165°; N2-C1-C7-C8 -147°,1.23
5,C1-N2-C3-C4 172°; N2-C1-C7-C8 -103°,1.42

**C(=N\C1CNC1)/[C@@H]1CCCN1**

conformer,shape,energy above the lowest (kcal/mol)
1,C1-N2-C3-C4 130°; N2-C1-C7-C8 112°; hydrogen bond N11-H···N2 2.18 Å,0.00
2,C1-N2-C3-C4 -129°; N2-C1-C7-C8 114°; hydrogen bond N11-H···N2 2.18 Å,1.93
3,C1-N2-C3-C4 131°; N2-C1-C7-C8 120°; hydrogen bond N11-H···N2 2.26 Å,2.35
4,C1-N2-C3-C4 131°; N2-C1-C7-C8 -118°,2.60

**C(=N/[C@@H]1CN[C@@H]2CCCO[C@H]12)/c1cn[nH]n1**

conformer,shape,energy above the lowest (kcal/mol)
1,C1-N2-C3-C4 -156°; N2-C1-C12-C13 -23°,0.00
2,C1-N2-C3-C4 -152°; N2-C1-C12-C13 -29°; N5 on C6 equatorial; C3 on C11 axial,0.17
3,C1-N2-C3-C4 -166°; N2-C1-C12-C13 178°; N5 on C6 axial; C3 on C11 equatorial,0.46
4,C1-N2-C3-C4 -90°; N2-C1-C12-C13 11°; N5 on C6 axial; C3 on C11 equatorial,0.54
5,C1-N2-C3-C4 -90°; N2-C1-C12-C13 -169°; N5 on C6 axial; C3 on C11 equatorial,0.81

**C(=N/[C@@H]1CN[C@@H]2CCSC[C@@H]12)/[C@H]1Cc2ncccc2O1**

conformer,shape,energy above the lowest (kcal/mol)
1,C1-N2-C3-C4 -130°; N2-C1-C12-C13 -177°; N5 on C6 equatorial; C3 on C11 equatorial,0.00
2,C1-N2-C3-C4 -131°; N2-C1-C12-C13 -175°; N5 on C6 equatorial; C3 on C11 equatorial,0.01
3,C1-N2-C3-C4 -82°; N2-C1-C12-C13 101°; N5 on C6 equatorial; C3 on C11 equatorial,0.55
4,C1-N2-C3-C4 -147°; N2-C1-C12-C13 119°; N5 on C6 equatorial; C3 on C11 equatorial,0.64
5,C1-N2-C3-C4 -149°; N2-C1-C12-C13 129°; N5 on C6 equatorial; C3 on C11 equatorial,0.65

**C(=N/[C@@H]1CN[C@H]2CCSC[C@H]21)/[C@H]1Cc2ncccc2O1**

conformer,shape,energy above the lowest (kcal/mol)
1,C1-N2-C3-C4 -131°; N2-C1-C12-C13 71°; N5 on C6 equatorial; C3 on C11 axial,0.00
2,C1-N2-C3-C4 -103°; N2-C1-C12-C13 -71°; N5 on C6 equatorial; C3 on C11 axial,0.46
3,C1-N2-C3-C4 -105°; N2-C1-C12-C13 70°; N5 on C6 axial; C3 on C11 equatorial,1.10
4,C1-N2-C3-C4 -113°; N2-C1-C12-C13 72°; N5 on C6 axial; C3 on C11 equatorial,1.34
5,C1-N2-C3-C4 -145°; N2-C1-C12-C13 80°,2.43